# Bond dissociation enthalpy by substituent (computed, gas phase, 298.15 K, from a machine-learned potential, ±0.5 kcal/mol)

substituent	molecule	product	bond dissociation enthalpy (kcal/mol)
diazomethyl	[N-]=[N+]=CCCCCC(=O)O	[CH2]C=[N+]=[N-] + [CH2]CCC(=O)O	71.3
methylthio	CSCCCCC(=O)O	[CH2]SC + [CH2]CCC(=O)O	81.8
amino	NCCCCC(=O)O	[CH2]N + [CH2]CCC(=O)O	82.3
formyl	O=CCCCCC(=O)O	[CH2]C=O + [CH2]CCC(=O)O	83.0
carboxy	O=C(O)CCCCC(=O)O	[CH2]C(=O)O + [CH2]CCC(=O)O	85.4
methoxy	COCCCCC(=O)O	[CH2]OC + [CH2]CCC(=O)O	87.1
hydroxy	O=C(O)CCCCO	[CH2]CCC(=O)O + [CH2]O	88.4
chloro	O=C(O)CCCCCl	[CH2]CCC(=O)O + [CH2]Cl	89.1

substituent	molecule	product	bond dissociation enthalpy (kcal/mol)
4-methylphenyl	Cc1ccc(C2C=C2c2ccc(C#N)cc2)cc1	Cc1ccc([C]2C=C2c2ccc(C#N)cc2)cc1 + [H]	86.9
phenyl	N#Cc1ccc(C2=CC2c2ccccc2)cc1	N#Cc1ccc(C2=C[C]2c2ccccc2)cc1 + [H]	87.5
methyl	CC1C=C1c1ccc(C#N)cc1	C[C]1C=C1c1ccc(C#N)cc1 + [H]	87.9
4-chlorophenyl	N#Cc1ccc(C2=CC2c2ccc(Cl)cc2)cc1	N#Cc1ccc(C2=C[C]2c2ccc(Cl)cc2)cc1 + [H]	88.0
cyclobutyl	N#Cc1ccc(C2=CC2C2CCC2)cc1	N#Cc1ccc(C2=C[C]2C2CCC2)cc1 + [H]	88.0
allyl	C=CCC1C=C1c1ccc(C#N)cc1	C=CC[C]1C=C1c1ccc(C#N)cc1 + [H]	89.7
H	N#Cc1ccc(C2=CC2)cc1	N#Cc1ccc(C2=C[CH]2)cc1 + [H]	92.9
fluoromethyl	N#Cc1ccc(C2=CC2CF)cc1	N#Cc1ccc(C2=C[C]2CF)cc1 + [H]	99.1

substituent	molecule	product	bond dissociation enthalpy (kcal/mol)
4-aminophenyl	Nc1ccc(C=C=CCF)cc1	Nc1ccc(C=C=[C]CF)cc1 + [H]	83.3
4-methylphenyl	Cc1ccc(C=C=CCF)cc1	Cc1ccc(C=C=[C]CF)cc1 + [H]	84.3
4-fluorophenyl	FCC=C=Cc1ccc(F)cc1	FC[C]=C=Cc1ccc(F)cc1 + [H]	84.5
propynyl	CC#CC=C=CCF	CC#CC=C=[C]CF + [H]	85.1
acetyl	CC(=O)C=C=CCF	CC(=O)C=C=[C]CF + [H]	88.3
carbamoyl	NC(=O)C=C=CCF	NC(=O)C=C=[C]CF + [H]	88.8
fluoro	FC=C=CCF	FC=C=[C]CF + [H]	88.9
methylsulfinyl	CS(=O)C=C=CCF	CS(=O)C=C=[C]CF + [H]	89.7